Enthalpies of isomers of C11H15NO4S, computed (isolated molecules, 298.15 K, machine-learned potential, ±0.3 kcal/mol)

isomer: ΔH relative to the lowest isomer listed (kcal/mol)
- COC(=O)c1sc(OC)nc1OC[C@@H]1C[C@H]1C: 0.0
- COC(=O)c1sc(OC)nc1OC[C@@H]1C[C@@H]1C: 0.9